# Bond dissociation enthalpies of CC(C)NC(=O)NS, calculated (isolated molecules, 298.15 K, machine-learned potential, ±1.9 kJ/mol)

| bond | radicals formed | bond dissociation enthalpy (kJ/mol) |
| --- | --- | --- |
| C-C | [CH3] + C[CH]NC(=O)NS | 353.1 |
| C-N | C[CH]C + [NH]C(=O)NS | 399.3 |
| C-N | CC(C)[NH] + O=[C]NS | 406.9 |
| C-N | CC(C)N[C]=O + [NH]S | 328.8 |
| N-S | CC(C)NC([NH])=O + [SH] | 294.5 |
| C-H | [CH2]C(C)NC(=O)NS + [H] | 428.3 |
| C-H | C[C](C)NC(=O)NS + [H] | 397.5 |
| N-H | CC(C)[N]C(=O)NS + [H] | 446.4 |
| N-H | CC(C)NC(=O)[N]S + [H] | 352.9 |
| S-H | CC(C)NC(=O)N[S] + [H] | 300.4 |